Heats of reaction, computed (gas phase, 298.15 K, machine-learned potential, ±4 kJ/mol):

reaction: type | ΔH (kJ/mol) | ΔG (kJ/mol)
- CC(C)CNS(=O)(=O)c1cccc(C2CC2)c1 + ClCl -> CC(C)(Cl)CNS(=O)(=O)c1cccc(C2CC2)c1 + Cl: chlorination of a saturated carbon | -143 | -137
- CC(C)CNS(=O)(=O)c1cccc(C2CC2)c1 + O[N+](=O)[O-] -> CC(C)CNS(=O)(=O)c1cc(C2CC2)cc([N+](=O)[O-])c1 + O: nitration of the aromatic ring with nitric acid | -120 | -113
- CC(C)CNS(=O)(=O)c1cccc(C=O)c1 + OO -> CC(C)CNS(=O)(=O)c1cccc(C(=O)O)c1 + O: oxidation of the C(=O)-H group with hydrogen peroxide | -365 | -359
- CC(C)CNS(=O)(=O)c1cccc(C=O)c1 + ClCl -> CC(C)(Cl)CNS(=O)(=O)c1cccc(C=O)c1 + Cl: chlorination of a saturated carbon | -143 | -137